Enthalpies of isomers, calculated (gas phase, 298.15 K):

C8H13NO4 (±0.6 kcal/mol):

isomer: relative enthalpy (kcal/mol)
- COC(=O)[C@H]1CCC[C@H](C(=O)O)N1: 0.0
- CC(C)(C)C(=O)/C=C/[C@H](O)[N+](=O)[O-]: 88.7

C8H17NO (±0.2 kcal/mol):

- CC/C=C/N(C)CCOC: 0.0
- CC/C=C\N(C)CCOC: 4.1

C10H20OS (±0.2 kcal/mol):

- CCO[C@@H]1CCC[C@@H](S)CCC1: 0.0
- CCO[C@@H]1CCC[C@H](S)CCC1: 0.2

C6H6F3NO3 (±0.2 kcal/mol):

- C=C[C@H](O/C=C/[N+](=O)[O-])C(F)(F)F: 0.0
- C=C[C@H](O/C=C\[N+](=O)[O-])C(F)(F)F: 3.5